## Calculated bond strengths (gas phase, 298.15 K, machine-learned potential, ±0.02 eV)

### C#CCS(=O)(=O)NCS

bond	radicals formed	bond dissociation enthalpy (eV)
C-H	[C]#CCS(=O)(=O)NCS + [H] (hydrogen atom)	5.817
C-C	[C]#C + [CH2]S(=O)(=O)NCS	5.422
N-H	C#CCS(=O)(=O)[N]CS + [H] (hydrogen atom)	4.407
C-H	C#CCS(=O)(=O)N[CH]S + [H] (hydrogen atom)	4.039
C-H	C#C[CH]S(=O)(=O)NCS + [H] (hydrogen atom)	3.964
S-H	C#CCS(=O)(=O)NC[S] + [H] (hydrogen atom)	3.848
C-N	C#CCS([NH])(=O)=O + [CH2]S	3.651
N-S	C#CC[S](=O)=O + [NH]CS	3.261
C-S	C#CCS(=O)(=O)N[CH2] + [SH] (sulfanyl radical)	3.115
C-S	C#C[CH2] + O=[S](=O)NCS	2.702

### C=CCNS(=O)(=O)CS

bond	radicals formed	bond dissociation enthalpy (eV)
C-H	[CH]=CCNS(=O)(=O)CS + [H] (hydrogen atom)	4.847
C-H	C=[C]CNS(=O)(=O)CS + [H] (hydrogen atom)	4.745
N-H	C=CC[N]S(=O)(=O)CS + [H] (hydrogen atom)	4.419
C-C	[CH]=C (vinyl radical) + [CH2]NS(=O)(=O)CS	4.130
C-H	C=CCNS(=O)(=O)[CH]S + [H] (hydrogen atom)	4.033
S-H	C=CCNS(=O)(=O)C[S] + [H] (hydrogen atom)	3.839
C-H	C=C[CH]NS(=O)(=O)CS + [H] (hydrogen atom)	3.478
C-S	[CH2]S(=O)(=O)NCC=C + [SH] (sulfanyl radical)	3.311
N-S	C=CC[NH] + O=[S](=O)CS	3.302
C-N	[CH2]C=C (allyl radical) + [NH]S(=O)(=O)CS	3.268
C-S	C=CCN[S](=O)=O + [CH2]S	2.921

### C=CCNS(C)(=O)=O

bond	radicals formed	bond dissociation enthalpy (eV)
C-H	[CH]=CCNS(C)(=O)=O + [H] (hydrogen atom)	4.843
C-H	C=[C]CNS(C)(=O)=O + [H] (hydrogen atom)	4.725
C-H	[CH2]S(=O)(=O)NCC=C + [H] (hydrogen atom)	4.489
N-H	C=CC[N]S(C)(=O)=O + [H] (hydrogen atom)	4.329
C-C	[CH]=C (vinyl radical) + [CH2]NS(C)(=O)=O	4.133
C-H	C=C[CH]NS(C)(=O)=O + [H] (hydrogen atom)	3.481
N-S	C=CC[NH] + C[S](=O)=O	3.248
C-S	C=CCN[S](=O)=O + [CH3] (methyl radical)	3.213
C-N	[CH2]C=C (allyl radical) + CS([NH])(=O)=O	3.164